# Calculated proton affinities (gas phase, 298.15 K, from a machine-learned potential, ±0.5 kcal/mol)

## C#CCC1=CC(=O)C=CC1=O

| ion formed | atom | proton affinity (kcal/mol) |
| --- | --- | --- |
| C#CCC1=CC(=O)C=CC1=[OH+] | O | 195.5 |
| C#CCC1=CC(=[OH+])C=CC1=O | O | 195.3 |

## C=C(C)C1=CC(=O)C=CC1=O

| ion formed | atom | proton affinity (kcal/mol) |
| --- | --- | --- |
| C=C(C)C1=CC(=[OH+])C=CC1=O | O | 198.1 |
| C=C(C)C1=CC(=O)C=CC1=[OH+] | O | 192.8 |